## Calculated geometry and vibrations of COC(C#N)(CBr)OC, C5H8BrNO2 (gas phase, Å, at the energy minimum)

17
COC(C#N)(CBr)OC
C 1.848 -0.724 0.831
O 0.705 0.117 0.988
C 0.088 0.485 -0.209
C 1.050 1.197 -1.097
N 1.828 1.773 -1.727
C -1.016 1.440 0.242
Br -2.120 2.016 -1.227
O -0.345 -0.605 -0.957
C -1.364 -1.382 -0.335
H 1.586 -1.641 0.306
H 2.185 -0.953 1.836
H 2.636 -0.203 0.287
H -0.572 2.322 0.688
H -1.651 0.940 0.964
H -1.436 -2.293 -0.919
H -1.099 -1.627 0.694
H -2.321 -0.862 -0.363

Frequencies (harmonic, cm-1): 78, 91, 111, 129, 153, 174, 184, 240, 271, 313, 368, 443, 509, 563, 666, 704, 748, 854, 1002, 1020, 1109, 1118, 1173, 1186, 1190, 1227, 1246, 1272, 1289, 1468, 1475, 1483, 1502, 1508, 1519, 1525, 2297, 3037, 3043, 3112, 3121, 3122, 3163, 3169, 3192
Zero-point energy: 81.7 kcal/mol
Entropy at 298.15 K (vibrations below 60 cm^-1 counted as 60): 429.4 J/(mol K)
Rotational constants (GHz): 1.830, 0.756, 0.633